# Reaction energies, calculated (gas phase, 298.15 K, ±0.6 kcal/mol)

| reaction | type | reaction enthalpy (kcal/mol) | ΔG (kcal/mol) |
| --- | --- | --- | --- |
| CSCC(=O)NC(Cl)Cl + Cl = CSCC(=O)NCCl + ClCl | reverse of the chlorination of a saturated carbon | 25.4 | 24.8 |
| CSCC(=O)NCO + Cl = CSCC(=O)NCCl + O | reverse of the exchange of chlorine for hydroxyl | -1.4 | -2.3 |
| CS(=O)CC(=O)NCCl + O = CSCC(=O)NCCl + OO | reverse of the oxidation of the sulfur atom with hydrogen peroxide | 52.5 | 50.8 |
| CC(=O)NCCl + CSC = CSCC(=O)NCCl + C | reverse of the exchange of groups with methane | -6.2 | -4.1 |
| CCSC + O=CNCCl = CSCC(=O)NCCl + C | reverse of the exchange of groups with methane | -12.0 | -9.4 |
| CSCC(=O)O + NCCl = CSCC(=O)NCCl + O | reverse of the hydrolysis of the C(=O)-N bond | -4.9 | -3.4 |
| O=C(CSCCl)NCCl + Cl = CSCC(=O)NCCl + ClCl | reverse of the chlorination of a saturated carbon | 26.1 | 25.3 |